# Calculated electron affinities of radicals (gas phase, 298.15 K, machine-learned potential, ±0.5 kcal/mol)

{"radical": "COC(=O)[CH]CC(C)C", "anion": "COC(=O)[CH-]CC(C)C", "electron_affinity_kcal_per_mol": 37.5}
{"radical": "COC(=O)[C](C)CCS", "anion": "COC(=O)[C-](C)CCS", "electron_affinity_kcal_per_mol": 40.0}
{"radical": "COC(C)C[CH]C(=O)O", "anion": "COC(C)C[CH-]C(=O)O", "electron_affinity_kcal_per_mol": 42.7}
{"radical": "COC(=O)[CH]CC(C)F", "anion": "COC(=O)[CH-]CC(C)F", "electron_affinity_kcal_per_mol": 43.1}
{"radical": "COC(C)C[CH]C(C)=O", "anion": "COC(C)C[CH-]C(C)=O", "electron_affinity_kcal_per_mol": 43.2}
{"radical": "COC(C)C[CH]C=O", "anion": "COC(C)C[CH-]C=O", "electron_affinity_kcal_per_mol": 44.2}
{"radical": "[CH2]C(=O)CCC(C)OC", "anion": "[CH2-]C(=O)CCC(C)OC", "electron_affinity_kcal_per_mol": 45.7}
{"radical": "COC(=O)[CH]CC(C)O", "anion": "COC(=O)[CH-]CC(C)O", "electron_affinity_kcal_per_mol": 47.4}
{"radical": "COC(=O)CCC(C)[O]", "anion": "COC(=O)CCC(C)[O-]", "electron_affinity_kcal_per_mol": 49.5}
{"radical": "COC(=O)C(C)CC[S]", "anion": "COC(=O)C(C)CC[S-]", "electron_affinity_kcal_per_mol": 51.3}
{"radical": "COC(C)CCC([O])=O", "anion": "COC(C)CCC(=O)[O-]", "electron_affinity_kcal_per_mol": 80.1}